Tautomeric equilibria, computed (isolated molecules, 298.15 K, machine-learned potential, ±4 kJ/mol):

tautomer A: tautomer B | ΔH (A to B) (kJ/mol) | ΔG (A to B) (kJ/mol)
CC(C)ON=c1cc[nH]nc1C(O)c1ccc(C(=O)O)cc1: CC(C)ONc1ccnnc1C(O)c1ccc(C(=O)O)cc1 | 13 | 13